Bonds broken and formed (computed, isolated molecules, 298.15 K, bond dissociation enthalpies in kJ/mol, from a machine-learned potential, ±2 kJ/mol)

CC(C)(C)c1ccon1 + Cl → CC(C)(C)Cl + c1cnoc1: ΔH 26 kJ/mol
  broken: C-C in CC(C)(C)c1ccon1 442, Cl-H in Cl 431
  formed: C-Cl in CC(C)(C)Cl 357, C-H in c1cnoc1 490